# Calculated geometry (isolated molecules, Å, at the energy minimum)

42
C14H22ClFN2P2
P -0.8434 -2.1363 -1.3093
H 1.0547 -0.6328 -1.6029
H -2.3066 -2.9687 0.9553
N 0.7213 0.4164 0.4950
H 0.7751 -4.5371 -2.7872
H 0.3928 -2.3426 0.7176
C -0.5112 -1.7735 0.4943
H 1.5729 4.3794 1.4442
C 0.6789 1.7104 0.8421
H 2.4996 -4.7876 -3.0675
F -2.5744 2.0422 2.3674
H 0.6161 -1.4659 -3.1151
N -0.4192 3.7081 1.7870
H 3.2140 -1.6062 -3.5424
H 1.5546 2.2923 0.5912
H 1.6225 -3.5606 -4.0051
H 0.4975 4.3417 0.0261
C -1.4713 0.1782 1.4665
H -2.8762 -0.7844 -1.3471
C 0.7580 -1.5910 -2.0367
C -1.8909 -0.7067 -1.8058
C 3.4832 -1.9239 -2.5334
H 3.7495 -1.0484 -1.9426
H -0.7590 5.1155 3.2469
H 4.3551 -2.5754 -2.5871
H 0.2878 5.5823 1.2687
H -1.3042 -2.5624 2.3430
H -2.9346 -0.8732 2.6683
C 1.7122 -4.0357 -3.0261
H -2.0259 -0.7504 -2.8864
C -2.5002 -0.8930 1.6703
C -1.4914 1.5128 1.7797
H -1.3909 3.4821 3.6050
C -0.5939 4.0491 3.1459
H -3.3201 -0.7702 0.9599
C -0.3938 2.3299 1.4846
H -1.4446 0.2538 -1.5447
C -1.6956 -2.1840 1.3987
P 2.1015 -2.8126 -1.7134
C 0.5497 4.5408 1.0934
Cl 0.8871 3.7062 4.1845
C -0.3366 -0.3186 0.8171

Structure: CN(CCl)c1cnc2c(c1F)CC[C@H]2[P@@](C)CP(C)C